# Calculated isomers (gas phase, 298.15 K)

## C14H17NO2 (±3 kJ/mol)

isomer	enthalpy above the lowest of these (kJ/mol)
O=[N+]([O-])c1ccc([C@H]2CC[C@@H]2C2CCC2)cc1	480
C=C[C@H](N/C=C/[C@@H]1CO1)c1ccc(OC)cc1	383
COC(=O)c1cccc2cc(C(C)(C)C)[nH]c12	0

## C8H14BrF3N2O3S (±1.2 kJ/mol)

isomer	enthalpy above the lowest of these (kJ/mol)
N[C@]1(S(N)(=O)=O)C[C@H](CO)C[C@@H](Br)[C@H]1C(F)(F)F	15
N[C@]1(S(N)(=O)=O)C[C@H](CO)C[C@H](Br)[C@@H]1C(F)(F)F	13
N[C@]1(S(N)(=O)=O)C[C@H](CO)C[C@H](Br)[C@H]1C(F)(F)F	0

## C10H16O3 (±1 kJ/mol)

isomer	enthalpy above the lowest of these (kJ/mol)
COC(=O)[C@H]1C=CCC[C@H]1CCO	10
COC(=O)[C@H]1C=CCC[C@@H]1CCO	0